## Bond dissociation enthalpy by substituent (calculated, isolated molecules, 298.15 K, machine-learned potential, ±0.5 kcal/mol)

substituent: molecule; product; bond dissociation enthalpy (kcal/mol)
2-oxopropyl: CC(=O)CC(=O)C(=O)CCl; CC(=O)C[C]=O + O=[C]CCl; 74.0
cyanomethyl: N#CCC(=O)C(=O)CCl; N#CC[C]=O + O=[C]CCl; 72.8
isopropenyl: C=C(C)C(=O)C(=O)CCl; C=C(C)[C]=O + O=[C]CCl; 71.7
dimethylamino: CN(C)C(=O)C(=O)CCl; CN(C)[C]=O + O=[C]CCl; 75.2
chloro: O=C(Cl)C(=O)CCl; O=[C]Cl + O=[C]CCl; 70.2